# Conformers of CC(C)(C)/C(=C\c1ccc([N+](=O)[O-])cc1)C1CC1, computed (gas phase, atoms numbered as in the SMILES, hydrogens last, ±0.4 kJ/mol)

conformer  shape                                                                        relative energy (kJ/mol)
1          C1-C2-C5-C6 -32°; C5-C6-C7-C8 -74°; C9-C10-N11-O12 -1°; C2-C5-C16-C17 81°    0.00
2          C1-C2-C5-C6 146°; C5-C6-C7-C8 85°; C9-C10-N11-O12 -1°; C2-C5-C16-C17 165°    1.42
3          C1-C2-C5-C6 119°; C5-C6-C7-C8 -97°; C9-C10-N11-O12 179°; C2-C5-C16-C17 146°  5.13